Relaxed molecules, computed positions (Å). Atoms in the order of the SMILES, hydrogens last

atom,x (Å),y (Å),z (Å)
C1,3.223,-1.087,1.266
C2,1.884,-0.491,0.936
C3,0.765,-0.765,1.724
C4,-0.476,-0.229,1.409
C5,-0.630,0.594,0.295
C6,-1.974,1.164,-0.040
O7,-2.794,0.212,-0.758
C8,-2.585,0.172,-2.066
O9,-1.839,0.873,-2.700
O10,-3.361,-0.785,-2.588
C11,0.482,0.869,-0.498
C12,1.723,0.332,-0.177
H13,4.032,-0.434,0.944
H14,3.326,-1.258,2.335
H15,3.353,-2.047,0.763
H16,0.871,-1.395,2.598
H17,-1.331,-0.446,2.034
H18,-2.547,1.368,0.861
H19,-1.887,2.068,-0.637
H20,-3.183,-0.774,-3.534
H21,0.369,1.498,-1.370
H22,2.580,0.558,-0.799

SMILES: Cc1ccc(COC(=O)O)cc1

---

atom,x (Å),y (Å),z (Å)
C1,2.103,-1.557,-1.012
C2,1.434,-1.710,0.325
O3,1.928,-2.333,1.239
C4,0.100,-1.061,0.519
N5,-0.599,-0.561,-0.680
C6,-0.058,0.390,0.264
S7,-1.261,1.222,1.322
C8,-1.603,2.551,0.161
O9,-2.444,0.323,1.293
H10,3.120,-1.929,-0.945
H11,2.094,-0.520,-1.347
H12,1.541,-2.124,-1.753
H13,-0.501,-1.476,1.318
H14,-1.601,-0.640,-0.494
H15,0.773,1.007,-0.057
H16,-0.705,3.153,0.036
H17,-1.923,2.117,-0.783
H18,-2.398,3.153,0.595

SMILES: CC(=O)[C@@H]1N[C@H]1[S@@](C)=O

---

atom,x (Å),y (Å),z (Å)
C1,0.584,2.827,-2.205
O2,0.946,2.204,-0.994
C3,1.210,0.830,-1.186
C4,1.477,0.180,0.153
C5,1.852,-1.286,-0.024
C6,2.335,-1.878,1.295
C7,1.456,-1.475,2.443
C8,0.549,-0.499,2.372
C9,0.299,0.331,1.143
C10,-1.053,0.019,0.527
C11,-1.825,1.048,-0.016
C12,-3.051,0.793,-0.617
C13,-3.515,-0.515,-0.676
Cl14,-5.042,-0.846,-1.426
C15,-2.779,-1.557,-0.134
C16,-1.554,-1.281,0.468
H17,0.407,3.878,-1.993
H18,1.382,2.740,-2.948
H19,-0.327,2.382,-2.617
H20,0.355,0.350,-1.680
H21,2.084,0.707,-1.837
H22,2.329,0.697,0.607
H23,2.628,-1.386,-0.785
H24,0.981,-1.841,-0.385
H25,2.379,-2.967,1.231
H26,3.358,-1.547,1.497
H27,1.581,-2.009,3.378
H28,-0.065,-0.280,3.238
H29,0.268,1.381,1.440
H30,-1.451,2.062,0.024
H31,-3.646,1.594,-1.031
H32,-3.162,-2.566,-0.176
H33,-0.993,-2.090,0.914

SMILES: COC[C@@H]1CCC=C[C@@H]1c1ccc(Cl)cc1